Calculated bonds broken and formed (isolated molecules, 298.15 K, bond dissociation enthalpies in kcal/mol, machine-learned potential, ±0.5 kcal/mol):

CC(C)CC=CCCl + CCl (chloromethane) → CC (ethane) + CC(Cl)CC=CCCl: ΔH -2.9 kcal/mol
  broken: C-C in CC(C)CC=CCCl 88.9, C-Cl in CCl (chloromethane) 83.6
  formed: C-C in CC (ethane) 90.0, C-Cl in CC(Cl)CC=CCCl 85.4